Enthalpies of isomers (calculated, isolated molecules, 298.15 K)

C17H16O (±0.3 kcal/mol)

isomer: ΔH relative to the lowest isomer listed (kcal/mol)
- CC(=O)C/C=C\c1cccc(-c2ccccc2)c1: 0.8
- CC(=O)C/C=C/c1cccc(-c2ccccc2)c1: 0.0

C9H12O2 (±0.5 kcal/mol)

- C=C/C=C/[C@H]1C[C@H]1C(=O)OC: 0.0
- C=CC/C=C/[C@H](C=O)C(C)=O: 0.5
- C=CC/C=C/C(=O)C[C@H]1CO1: 21.4
- C#CC(=O)CCC(=O)C(C)C: 6.0
- C#C[C@H](C=C)O/C=C/CCO: 48.0

C13H13F3O (±0.3 kcal/mol)

- OCC/C=C/C=C/c1ccc(C(F)(F)F)cc1: 0.0
- OCC/C=C\C=C\c1ccc(C(F)(F)F)cc1: 0.7
- OCC/C=C\C=C/c1ccc(C(F)(F)F)cc1: 3.4
- OCC/C=C/C=C\c1ccc(C(F)(F)F)cc1: 2.5

C3H6SSi (±0.2 kcal/mol)

- [SiH3][C@H]1C=C1S: 25.2
- [SiH3]C#CCS: 0.0

C8H16N2O2S (±0.2 kcal/mol)

- CC(=O)N[C@]1(S)CCO[C@H](C)[C@@H]1N: 0.0
- CC(=O)N[C@]1(S)CCO[C@@H](C)[C@@H]1N: 4.7
- CC(=O)N[C@]1(S)CCO[C@@H](C)[C@H]1N: 6.8
- CC(=O)N[C@]1(S)CCO[C@H](C)[C@H]1N: 2.2

C11H16BN4O4PS3 (±0.3 kcal/mol)

- C[C@H](/C(S)=N\c1sccc1B(O)O)S(=O)(=O)c1nc(P(C)C)n[nH]1: 3.6
- C[C@H](/C(S)=N/c1sccc1B(O)O)S(=O)(=O)c1nc(P(C)C)n[nH]1: 0.0